# Calculated bonds broken and formed (gas phase, 298.15 K, bond dissociation enthalpies in kcal/mol, machine-learned potential, ±0.5 kcal/mol)

CN(C)CCC(Br)C=O + hydrogen peroxide (OO) → CN(C)CCC(Br)C(=O)O + water (O); broken C-H in CN(C)CCC(Br)C=O 92.6, O-O in hydrogen peroxide (OO) 50.1; formed C-O in CN(C)CCC(Br)C(=O)O 110.5, H-O in water (O) 118.6; ΔH 142.7 - 229.1 = -86.4 kcal/mol